## Acidities (computed, gas phase, 298.15 K, ±3 kJ/mol)

### CC(=O)Nc1c(CN)cccc1C(C)=O

ion formed: atom | deprotonation enthalpy (kJ/mol)
CC(=O)[N-]c1c(CN)cccc1C(C)=O: N | 1429
[CH2-]C(=O)c1cccc(CN)c1NC(C)=O: C | 1450
[CH2-]C(=O)Nc1c(CN)cccc1C(C)=O: C | 1519

### CC(=O)Nc1cccc(C(F)(F)F)c1C(F)(F)F

CC(=O)[N-]c1cccc(C(F)(F)F)c1C(F)(F)F: N | 1407
[CH2-]C(=O)Nc1cccc(C(F)(F)F)c1C(F)(F)F: C | 1491

### CC(=O)Nc1cccc(CO)c1C(C)C

CC(=O)[N-]c1cccc(CO)c1C(C)C: N | 1436
CC(=O)Nc1cccc(C[O-])c1C(C)C: O | 1516
[CH2-]C(=O)Nc1cccc(CO)c1C(C)C: C | 1528